Calculated conformers of OB(O)Sc1cocc1Br (gas phase, atoms numbered as in the SMILES, hydrogens last, ±0.4 kJ/mol)

conformer: shape | energy above the lowest (kJ/mol)
- 1: H11-O1-B2-O3 178°; O1-B2-O3-H12 179°; O1-B2-S4-C5 176°; B2-S4-C5-C6 105° | 0.00
- 2: H11-O1-B2-O3 177°; O1-B2-O3-H12 -2°; O1-B2-S4-C5 174°; B2-S4-C5-C6 111° | 0.01
- 3: H11-O1-B2-O3 3°; O1-B2-O3-H12 2°; O1-B2-S4-C5 4°; B2-S4-C5-C6 -112° | 13.19